## Geometry and vibrations, calculated (isolated molecules, Å, at the energy minimum)

### O=C1OC[C@H](CCl)[C@@H]1Oc1ccccc1, C11H11ClO3

26
O=C1OC[C@H](CCl)[C@@H]1Oc1ccccc1
H -1.5981 2.1492 -0.7343
H 1.1767 0.8207 0.9094
C 1.4177 -1.5610 -0.1608
C 0.6800 -2.1840 -2.7780
O 0.3406 -0.9964 2.7747
O -1.4333 0.3688 2.7527
H 2.9647 -3.0117 -0.4245
C -0.6808 1.9760 1.2094
H -2.3463 2.1980 2.6289
H -0.8795 -0.7197 -2.5054
Cl -1.9006 4.2234 0.3245
C -0.2664 -0.1014 2.2648
H -2.6723 1.0979 1.2682
H 2.3293 -3.5638 -2.7508
H 1.6759 -1.3662 0.8688
C 0.3422 -0.9211 -0.7636
C 2.1301 -2.5098 -0.8931
H -0.0997 2.6073 1.8843
O -0.4277 0.0388 -0.1464
C 1.7715 -2.8242 -2.1957
C 0.0993 0.6874 0.9978
H 0.3871 -2.4220 -3.7907
C -0.0346 -1.2321 -2.0677
C -0.9860 2.7358 -0.0589
H -0.0782 3.0428 -0.5697
C -1.9113 1.4672 1.9560

Frequencies (harmonic, cm-1): 32, 52, 72, 78, 109, 156, 189, 204, 218, 267, 319, 415, 420, 460, 510, 527, 568, 621, 682, 699, 704, 741, 766, 774, 840, 851, 869, 896, 912, 944, 982, 1000, 1006, 1020, 1049, 1068, 1089, 1105, 1121, 1136, 1171, 1199, 1209, 1216, 1260, 1264, 1268, 1299, 1324, 1354, 1363, 1368, 1378, 1423, 1493, 1498, 1527, 1533, 1641, 1650, 1846, 3062, 3073, 3093, 3103, 3160, 3172, 3186, 3194, 3204, 3213, 3221
Zero-point energy: 535.0 kJ/mol
Entropy at 298.15 K (vibrations below 60 cm^-1 counted as 60): 483.4 J/(mol K)
Rotational constants (GHz): 0.918, 0.309, 0.246

### O=C1OC[C@H](CCl)[C@H]1[SiH3], C5H9ClO2Si

18
O=C1OC[C@H](CCl)[C@H]1[SiH3]
Si -0.0434 1.9411 1.2850
C -1.0743 -0.3592 -1.1144
C 0.3722 -0.0894 -0.6997
C 1.2730 -1.2846 -0.9539
C -1.0137 -0.6854 1.1553
H -1.6056 0.5643 -1.3422
H 1.1631 2.6841 0.8752
C 0.2113 0.1304 0.8100
Cl 1.4705 -1.5907 -2.7012
H 1.0517 -0.2431 1.3969
H 0.7722 0.7754 -1.2294
O -1.3802 -1.0423 2.2364
O -1.6984 -0.9774 0.0210
H 2.2674 -1.1143 -0.5516
H -1.2098 2.4648 0.5478
H 0.8578 -2.1899 -0.5154
H -1.1562 -1.0425 -1.9545
H -0.2578 2.0590 2.7345

Frequencies (harmonic, cm-1): 60, 100, 111, 133, 147, 174, 242, 288, 405, 500, 554, 610, 669, 699, 724, 767, 857, 874, 897, 932, 943, 962, 964, 1015, 1044, 1099, 1109, 1147, 1192, 1210, 1230, 1273, 1288, 1331, 1395, 1404, 1489, 1531, 1837, 2256, 2262, 2291, 3067, 3076, 3078, 3084, 3145, 3148
Zero-point energy: 350.6 kJ/mol
Entropy at 298.15 K (vibrations below 60 cm^-1 counted as 60): 415.5 J/(mol K)
Rotational constants (GHz): 1.911, 0.694, 0.592